A distorted molecule: calculated positions (Å) and forces (kcal/mol/Å, ±0.2); atoms in the order of the SMILES, hydrogens last

OO[C@@H]1C[C@H](F)CO1

Energy above the relaxed shape: 6.2 kcal/mol

Positions:
O1 -1.710 1.942 1.231
O2 -0.392 1.565 0.775
C3 -0.285 0.179 0.985
C4 1.123 -0.217 0.584
C5 1.052 -0.516 -0.940
F6 1.282 0.712 -1.604
C7 -0.471 -0.822 -1.098
O8 -1.141 -0.542 0.136
H9 -2.254 1.618 0.500
H10 -0.576 -0.051 2.008
H11 1.864 0.543 0.812
H12 1.383 -1.145 1.089
H13 1.677 -1.216 -1.288
H14 -0.607 -1.881 -1.312
H15 -0.890 -0.228 -1.908

Forces:
O1 0.1 -0.3 0.1
O2 -0.2 -0.1 0.3
C3 2.9 0.1 -7.5
C4 9.7 -13.4 -13.7
C5 -94.6 100.7 55.1
F6 7.0 -18.8 0.2
C7 16.3 -11.4 -3.6
O8 5.7 -0.1 -3.5
H9 0.1 0.0 -0.1
H10 0.6 -0.2 0.1
H11 0.1 -0.2 -0.7
H12 0.4 0.3 4.2
H13 54.0 -56.7 -30.9
H14 -4.4 -0.9 -0.4
H15 2.3 1.0 0.4